Conformers (computed, isolated molecules, atoms numbered as in the SMILES, hydrogens last, ±0.004 eV)

O=C(Nc1cc[nH]c1)N[C@@H]1CNCC[C@H]2C[C@@H]3OCC[C@H]3[C@@H]21:

| conformer | shape | energy above the lowest (eV) |
| --- | --- | --- |
| 1 | O1-C2-N3-C4 -3°; C2-N3-C4-C5 -178°; O1-C2-N9-C10 -2°; C2-N9-C10-C11 -139° | 0.000 |
| 2 | O1-C2-N3-C4 0°; C2-N3-C4-C5 -180°; O1-C2-N9-C10 -5°; C2-N9-C10-C11 -136° | 0.000 |
| 3 | O1-C2-N3-C4 4°; C2-N3-C4-C5 177°; O1-C2-N9-C10 6°; C2-N9-C10-C11 -149° | 0.039 |
| 4 | O1-C2-N3-C4 11°; C2-N3-C4-C5 172°; O1-C2-N9-C10 -156°; C2-N9-C10-C11 -161° | 0.076 |
| 5 | O1-C2-N3-C4 -3°; C2-N3-C4-C5 -174°; O1-C2-N9-C10 169°; C2-N9-C10-C11 50°; hydrogen bond N3-H···N12 1.87 Å | 0.125 |

COCC(=O)N(C)CN:

| conformer | shape | energy above the lowest (eV) |
| --- | --- | --- |
| 1 | C1-O2-C3-C4 -68°; O2-C3-C4-O5 124°; C3-C4-N6-C7 175°; C4-N6-C8-N9 101°; N6-C8-N9-H20 58° | 0.000 |
| 2 | C1-O2-C3-C4 -178°; O2-C3-C4-O5 127°; C3-C4-N6-C7 176°; C4-N6-C8-N9 98°; N6-C8-N9-H20 -58°; hydrogen bond N9-H···O2 2.30 Å | 0.005 |
| 3 | C1-O2-C3-C4 175°; O2-C3-C4-O5 -128°; C3-C4-N6-C7 -173°; C4-N6-C8-N9 -103°; N6-C8-N9-H20 -164° | 0.045 |
| 4 | C1-O2-C3-C4 62°; O2-C3-C4-O5 -116°; C3-C4-N6-C7 -12°; C4-N6-C8-N9 75°; N6-C8-N9-H20 164° | 0.050 |
| 5 | C1-O2-C3-C4 -175°; O2-C3-C4-O5 129°; C3-C4-N6-C7 -9°; C4-N6-C8-N9 75°; N6-C8-N9-H20 -61° | 0.056 |